Computed conformers (gas phase, atoms numbered as in the SMILES, hydrogens last, ±0.4 kJ/mol)

CC(=O)NC[C@@H](O)CN(C)C

conformer  shape                                                                                                                        energy above the lowest (kJ/mol)
1          C1-C2-N4-C5 178°; C2-N4-C5-C6 -104°; N4-C5-C6-O7 -57°; C5-C6-O7-H19 151°; C5-C6-C8-N9 -167°; hydrogen bond O7-H···N9 2.09 Å  0.0
2          C1-C2-N4-C5 180°; C2-N4-C5-C6 -106°; N4-C5-C6-O7 -57°; C5-C6-O7-H19 152°; C5-C6-C8-N9 -167°; hydrogen bond O7-H···N9 2.10 Å  0.3
3          C1-C2-N4-C5 -176°; C2-N4-C5-C6 114°; N4-C5-C6-O7 57°; C5-C6-O7-H19 153°; C5-C6-C8-N9 -168°; hydrogen bond O7-H···N9 2.13 Å   2.9
4          C1-C2-N4-C5 -170°; C2-N4-C5-C6 90°; N4-C5-C6-O7 60°; C5-C6-O7-H19 154°; C5-C6-C8-N9 -169°; hydrogen bond O7-H···N9 2.14 Å    3.0
5          C1-C2-N4-C5 -178°; C2-N4-C5-C6 71°; N4-C5-C6-O7 -83°; C5-C6-O7-H19 33°; C5-C6-C8-N9 48°; hydrogen bond O7-H···O3 1.88 Å      4.1

CC(=O)NC[C@@H](O)CS(C)(=O)=O

conformer  shape                                                                                                                                                      energy above the lowest (kJ/mol)
1          C1-C2-N4-C5 176°; C2-N4-C5-C6 73°; N4-C5-C6-O7 -79°; C5-C6-O7-H20 28°; C5-C6-C8-S9 57°; hydrogen bond N4-H···O11 2.26 Å; hydrogen bond O7-H···O3 1.83 Å    0.0
2          C1-C2-N4-C5 176°; C2-N4-C5-C6 81°; N4-C5-C6-O7 -43°; C5-C6-O7-H20 -29°; C5-C6-C8-S9 -56°; hydrogen bond N4-H···O11 2.08 Å; hydrogen bond O7-H···O3 1.92 Å  2.5
3          C1-C2-N4-C5 179°; C2-N4-C5-C6 -95°; N4-C5-C6-O7 -61°; C5-C6-O7-H20 174°; C5-C6-C8-S9 168°; hydrogen bond O7-H···O12 2.01 Å                                 6.0
4          C1-C2-N4-C5 -174°; C2-N4-C5-C6 79°; N4-C5-C6-O7 65°; C5-C6-O7-H20 177°; C5-C6-C8-S9 171°; hydrogen bond O7-H···O11 2.00 Å                                  9.8
5          C1-C2-N4-C5 -172°; C2-N4-C5-C6 -68°; N4-C5-C6-O7 87°; C5-C6-O7-H20 -43°; C5-C6-C8-S9 -58°; hydrogen bond O7-H···O3 1.79 Å                                  10.3

CC(=O)OC[C@@H](O)CC(=O)O

conformer  shape                                                                                                                          energy above the lowest (kJ/mol)
1          C1-C2-O4-C5 -178°; C2-O4-C5-C6 -84°; O4-C5-C6-O7 -178°; C5-C6-O7-H18 -176°; C5-C6-C8-C9 180°; hydrogen bond O7-H···O10 2.11 Å  0.0
2          C1-C2-O4-C5 177°; C2-O4-C5-C6 90°; O4-C5-C6-O7 -61°; C5-C6-O7-H18 -23°; C5-C6-C8-C9 68°; hydrogen bond O7-H···O3 2.06 Å        0.4
3          C1-C2-O4-C5 -178°; C2-O4-C5-C6 -81°; O4-C5-C6-O7 -178°; C5-C6-O7-H18 70°; C5-C6-C8-C9 -65°; hydrogen bond O7-H···O10 2.06 Å    1.7
4          C1-C2-O4-C5 -176°; C2-O4-C5-C6 -75°; O4-C5-C6-O7 94°; C5-C6-O7-H18 -39°; C5-C6-C8-C9 -60°; hydrogen bond O7-H···O3 1.89 Å      4.1
5          C1-C2-O4-C5 -178°; C2-O4-C5-C6 -100°; O4-C5-C6-O7 -58°; C5-C6-O7-H18 50°; C5-C6-C8-C9 65°                                      4.6